Distorted molecules, calculated positions (Å) and forces (kJ/mol/Å, ±0.9). Atoms in the order of the SMILES, hydrogens last

O=CCC(=O)[C@@H](O)C1CCC1:

Energy above the relaxed shape: 365.2 kJ/mol

23
positions, forces
O 0.420 3.783 2.553 -211.4 -151.9 60.1
C -0.444 2.947 2.278 266.6 199.8 -266.7
C -0.115 2.046 1.002 93.5 750.2 47.6
C -0.606 0.852 1.273 479.6 -996.4 -150.7
O -1.523 0.331 1.761 -544.1 59.1 248.7
C 0.425 -0.331 0.826 -478.2 -229.8 -451.5
O -0.186 -1.736 1.038 16.0 319.3 114.1
C 0.513 -0.328 -0.807 -13.8 -323.4 130.9
C -0.732 -0.614 -1.698 151.8 -609.4 560.7
C -0.162 -2.181 -1.994 229.7 389.1 88.6
C 1.260 -1.623 -1.373 -91.2 -12.1 50.5
H -1.480 2.873 2.608 8.9 5.7 79.1
H 0.943 2.216 0.701 -71.4 -74.5 51.5
H -0.706 2.405 0.172 -38.7 71.8 -28.1
H 1.332 -0.242 1.263 288.0 4.6 127.8
H -1.008 -1.481 1.532 82.0 -44.6 -43.1
H 1.007 0.510 -1.024 186.7 341.4 -120.9
H -1.606 -0.796 -1.107 -80.7 59.4 6.1
H -0.847 -0.111 -2.509 -67.1 329.8 -467.6
H -0.099 -2.453 -3.038 -22.5 -40.6 5.4
H -0.509 -2.852 -1.262 -93.0 -89.5 18.9
H 1.748 -2.193 -0.537 -58.7 12.6 -98.4
H 2.006 -1.454 -2.168 -32.0 29.2 37.0

O=C(O)CO/C=C\c1ccco1:

Energy above the relaxed shape: 34.6 kJ/mol

20
positions, forces
O 1.824 -3.580 -0.693 78.9 -242.2 -49.4
C 1.526 -2.467 -0.495 -67.9 223.6 -16.3
O 0.973 -2.059 0.636 -35.9 92.1 53.9
C 1.739 -1.364 -1.541 104.3 -181.5 -106.7
O 1.185 -0.161 -1.213 -146.5 140.6 24.2
C -0.076 0.052 -1.735 -40.3 34.9 26.3
C -1.084 0.669 -1.079 193.9 -13.9 139.1
C -1.049 1.107 0.325 -47.4 -39.9 -160.8
C -1.934 1.825 1.062 -180.4 95.2 -215.4
C -1.405 1.889 2.342 -217.8 157.4 221.8
C -0.307 1.185 2.371 245.9 -141.8 -76.9
O -0.037 0.696 1.098 52.1 -16.0 107.7
H 0.796 -1.092 0.573 8.0 -54.6 17.7
H 1.360 -1.770 -2.512 29.0 31.4 62.4
H 2.829 -1.232 -1.628 -34.3 -4.4 -4.3
H -0.216 -0.267 -2.762 14.3 -4.6 -0.5
H -1.960 0.913 -1.592 -105.3 11.2 -78.4
H -2.855 2.322 0.656 113.9 -68.6 60.1
H -1.865 2.378 3.200 24.4 -13.8 -31.1
H 0.438 0.953 3.096 10.9 -5.4 26.8